Proton affinities of CN(C)c1ccnc(C2CC2)n1, computed (isolated molecules, 298.15 K, from a machine-learned potential, ±0.02 eV):

ion formed	atom	proton affinity (eV)
CN(C)c1cc[nH+]c(C2CC2)n1	N	10.385
CN(C)c1ccnc(C2CC2)[nH+]1	N	10.021
C[NH+](C)c1ccnc(C2CC2)n1	N	9.417